Conformers, computed (gas phase, atoms numbered as in the SMILES, hydrogens last, from a machine-learned potential, ±0.004 eV):

NC(=O)c1cccnc1C1CC1:

{"conformer": "1", "shape": "H13-N1-C2-O3 169°; N1-C2-C4-C5 143°; N8-C9-C10-C11 15°", "delta_e_ev": 0.000}
{"conformer": "2", "shape": "H13-N1-C2-O3 -9°; N1-C2-C4-C5 43°; N8-C9-C10-C11 32°", "delta_e_ev": 0.003}

CP(C)COC(=O)OC[S@](C)=O:

{"conformer": "1", "shape": "C1-P2-C4-O5 50°; P2-C4-O5-C6 -100°; C4-O5-C6-O7 -5°; O5-C6-O8-C9 -177°; C6-O8-C9-S10 80°", "delta_e_ev": 0.000}
{"conformer": "2", "shape": "C1-P2-C4-O5 51°; P2-C4-O5-C6 -101°; C4-O5-C6-O7 -3°; O5-C6-O8-C9 177°; C6-O8-C9-S10 -89°", "delta_e_ev": 0.000}
{"conformer": "3", "shape": "C1-P2-C4-O5 -51°; P2-C4-O5-C6 -179°; C4-O5-C6-O7 0°; O5-C6-O8-C9 179°; C6-O8-C9-S10 -104°", "delta_e_ev": 0.029}
{"conformer": "4", "shape": "C1-P2-C4-O5 -50°; P2-C4-O5-C6 -170°; C4-O5-C6-O7 1°; O5-C6-O8-C9 -178°; C6-O8-C9-S10 107°", "delta_e_ev": 0.036}
{"conformer": "5", "shape": "C1-P2-C4-O5 -52°; P2-C4-O5-C6 177°; C4-O5-C6-O7 0°; O5-C6-O8-C9 178°; C6-O8-C9-S10 -176°", "delta_e_ev": 0.085}

CSC(=O)CC(=O)C1CC1:

{"conformer": "1", "shape": "C1-S2-C3-O4 -1°; S2-C3-C5-C6 -96°; C3-C5-C6-O7 122°; C5-C6-C8-C9 147°", "delta_e_ev": 0.000}
{"conformer": "2", "shape": "C1-S2-C3-O4 1°; S2-C3-C5-C6 99°; C3-C5-C6-O7 -118°; C5-C6-C8-C9 146°", "delta_e_ev": 0.000}
{"conformer": "3", "shape": "C1-S2-C3-O4 -3°; S2-C3-C5-C6 -93°; C3-C5-C6-O7 4°; C5-C6-C8-C9 -149°", "delta_e_ev": 0.049}